Geometry, calculated (gas phase, Å, at the energy minimum):

16
C6H9F
C -0.705 1.603 -1.009
C -0.014 -1.934 0.420
H 0.829 -0.641 -1.072
H 0.030 2.192 -0.461
H -1.446 0.460 0.620
H -0.543 -1.861 1.370
C 1.218 0.163 0.807
H 2.565 1.259 2.265
H -1.646 -0.306 -0.956
H 0.892 -2.515 0.579
C -0.958 0.276 -0.340
F -0.196 1.388 -2.288
H -1.625 2.175 -1.117
C 1.928 0.748 1.586
C 0.318 -0.541 -0.112
H -0.648 -2.464 -0.290
SMILES: C#C[C@@H](C)CCF

17
C6H10S
H 0.703 0.361 -2.418
H -1.359 1.862 2.449
H 1.382 -3.515 -0.231
C 0.956 -1.288 -0.241
H -2.518 -0.065 1.172
C 0.663 0.148 -0.264
C -0.842 0.390 -0.116
H 2.267 0.622 -1.645
C 1.175 -2.474 -0.238
C -1.433 -0.142 1.180
H 1.163 0.602 0.594
H -1.178 -1.194 1.305
H -1.028 1.464 -0.190
H -1.356 -0.087 -0.955
H 1.010 1.861 -1.532
S -0.802 0.667 2.677
C 1.196 0.788 -1.545
SMILES: C#C[C@@H](C)CCS

20
C7H12S
H -0.731 2.826 2.759
H 1.048 -0.084 0.943
C -0.388 -1.030 -0.333
C -0.012 -2.417 0.186
S -0.915 2.145 0.508
H 1.285 2.039 -0.407
C 0.403 1.401 -0.480
C -1.014 -1.133 -2.928
H 0.047 1.445 -1.509
H 0.861 2.835 1.984
C -0.069 2.279 2.093
C -0.748 -1.086 -1.752
H -1.260 -1.183 -3.959
H -1.262 -0.671 0.216
H 0.871 -2.793 -0.331
H 0.207 -2.369 1.252
C 0.752 -0.033 -0.107
H 0.133 1.303 2.528
H -0.824 -3.125 0.031
H 1.616 -0.349 -0.696
SMILES: C#C[C@@H](C)CCSC